Calculated deprotonation enthalpy by substituent (gas phase, 298.15 K, ±2 kJ/mol)

| substituent | molecule | product | deprotonation enthalpy (kJ/mol) |
| --- | --- | --- | --- |
| tert-butyl | CC(C)(C)CC(=O)C[N+](=O)[O-] | CC(C)(C)[CH-]C(=O)C[N+](=O)[O-] | 1454 |
| methoxycarbonyl | COC(=O)CC(=O)C[N+](=O)[O-] | COC(=O)[CH-]C(=O)C[N+](=O)[O-] | 1368 |
| vinyl | C=CCC(=O)C[N+](=O)[O-] | C=C[CH-]C(=O)C[N+](=O)[O-] | 1411 |
| isopropyl | CC(C)CC(=O)C[N+](=O)[O-] | CC(C)[CH-]C(=O)C[N+](=O)[O-] | 1461 |
| ethynyl | C#CCC(=O)C[N+](=O)[O-] | C#C[CH-]C(=O)C[N+](=O)[O-] | 1404 |
| carboxy | O=C(O)CC(=O)C[N+](=O)[O-] | O=C(O)[CH-]C(=O)C[N+](=O)[O-] | 1356 |
| hydroxy | O=C(CO)C[N+](=O)[O-] | O=C([CH-]O)C[N+](=O)[O-] | 1438 |
| methyl | CCC(=O)C[N+](=O)[O-] | C[CH-]C(=O)C[N+](=O)[O-] | 1469 |
| methoxy | COCC(=O)C[N+](=O)[O-] | CO[CH-]C(=O)C[N+](=O)[O-] | 1460 |
| formyl | O=CCC(=O)C[N+](=O)[O-] | O=C[CH-]C(=O)C[N+](=O)[O-] | 1357 |
| mercapto | O=C(CS)C[N+](=O)[O-] | O=C([CH-]S)C[N+](=O)[O-] | 1421 |
| H | CC(=O)C[N+](=O)[O-] | [CH2-]C(=O)C[N+](=O)[O-] | 1470 |
| acetamido | CC(=O)NCC(=O)C[N+](=O)[O-] | CC(=O)N[CH-]C(=O)C[N+](=O)[O-] | 1416 |
| cyano | N#CCC(=O)C[N+](=O)[O-] | N#C[CH-]C(=O)C[N+](=O)[O-] | 1345 |
| cyclopropyl | O=C(CC1CC1)C[N+](=O)[O-] | O=C([CH-]C1CC1)C[N+](=O)[O-] | 1457 |
| chloro | O=C(CCl)C[N+](=O)[O-] | O=C([CH-]Cl)C[N+](=O)[O-] | 1432 |
| carbamoyl | NC(=O)CC(=O)C[N+](=O)[O-] | NC(=O)[CH-]C(=O)C[N+](=O)[O-] | 1365 |
| dimethylamino | CN(C)CC(=O)C[N+](=O)[O-] | CN(C)[CH-]C(=O)C[N+](=O)[O-] | 1463 |
| benzyl | O=C(CCc1ccccc1)C[N+](=O)[O-] | O=C([CH-]Cc1ccccc1)C[N+](=O)[O-] | 1445 |
| acetyl | CC(=O)CC(=O)C[N+](=O)[O-] | CC(=O)[CH-]C(=O)C[N+](=O)[O-] | 1363 |